Deprotonation enthalpies of CN(C)COO (calculated, gas phase, 298.15 K, ±0.4 kcal/mol)

ion formed: atom; deprotonation enthalpy (kcal/mol)
CN(C)CO[O-]: O; 368.2